Conformers, calculated (isolated molecules, atoms numbered as in the SMILES, hydrogens last, from a machine-learned potential, ±0.4 kJ/mol)

COC(=O)C=C=CCB(O)O:

conformer: shape, relative energy (kJ/mol)
1: C1-O2-C3-O4 -1°; O2-C3-C5-C6 173°; C6-C7-C8-B9 -88°; C7-C8-B9-O10 31°; C8-B9-O10-H19 -1°; hydrogen bond O10-H···O4 1.93 Å, 0.00
2: C1-O2-C3-O4 0°; O2-C3-C5-C6 174°; C6-C7-C8-B9 -89°; C7-C8-B9-O10 -151°; C8-B9-O10-H19 3°; hydrogen bond O11-H···O4 1.96 Å, 12.76
3: C1-O2-C3-O4 0°; O2-C3-C5-C6 -180°; C6-C7-C8-B9 121°; C7-C8-B9-O10 34°; C8-B9-O10-H19 180°, 35.07

COC(=O)C=C=CCC(C)=O:

1: C1-O2-C3-O4 1°; O2-C3-C5-C6 5°; C6-C7-C8-C9 107°; C7-C8-C9-C10 -81°, 0.00
2: C1-O2-C3-O4 -1°; O2-C3-C5-C6 -1°; C6-C7-C8-C9 135°; C7-C8-C9-C10 -167°, 2.19
3: C1-O2-C3-O4 -1°; O2-C3-C5-C6 -2°; C6-C7-C8-C9 -134°; C7-C8-C9-C10 166°, 2.36

COC(=O)C=C=CCCF:

1: C1-O2-C3-O4 -1°; O2-C3-C5-C6 -3°; C6-C7-C8-C9 -118°; C7-C8-C9-F10 -62°, 0.00
2: C1-O2-C3-O4 0°; O2-C3-C5-C6 -1°; C6-C7-C8-C9 121°; C7-C8-C9-F10 61°, 0.62
3: C1-O2-C3-O4 0°; O2-C3-C5-C6 -177°; C6-C7-C8-C9 104°; C7-C8-C9-F10 175°, 1.53
4: C1-O2-C3-O4 0°; O2-C3-C5-C6 2°; C6-C7-C8-C9 107°; C7-C8-C9-F10 176°, 1.69
5: C1-O2-C3-O4 -2°; O2-C3-C5-C6 -4°; C6-C7-C8-C9 3°; C7-C8-C9-F10 68°, 4.09

COC(=O)C=C=CCN(C)C:

1: C1-O2-C3-O4 0°; O2-C3-C5-C6 1°; C6-C7-C8-N9 119°; C7-C8-N9-C10 169°, 0.00
2: C1-O2-C3-O4 0°; O2-C3-C5-C6 1°; C6-C7-C8-N9 110°; C7-C8-N9-C10 62°, 3.64
3: C1-O2-C3-O4 0°; O2-C3-C5-C6 0°; C6-C7-C8-N9 -12°; C7-C8-N9-C10 -74°, 4.74
4: C1-O2-C3-O4 0°; O2-C3-C5-C6 -1°; C6-C7-C8-N9 111°; C7-C8-N9-C10 62°, 5.92

COC(=O)C=C=CCO:

1: C1-O2-C3-O4 1°; O2-C3-C5-C6 3°; C6-C7-C8-O9 116°; C7-C8-O9-H17 -59°, 0.00
2: C1-O2-C3-O4 0°; O2-C3-C5-C6 -174°; C6-C7-C8-O9 4°; C7-C8-O9-H17 55°, 1.14
3: C1-O2-C3-O4 0°; O2-C3-C5-C6 -3°; C6-C7-C8-O9 121°; C7-C8-O9-H17 -61°, 1.25
4: C1-O2-C3-O4 0°; O2-C3-C5-C6 3°; C6-C7-C8-O9 -128°; C7-C8-O9-H17 -173°, 6.28

COC(=O)C=C=CCOc1ccccc1:

1: C1-O2-C3-O4 1°; O2-C3-C5-C6 173°; C6-C7-C8-O9 -11°; C7-C8-O9-C10 81°; C8-O9-C10-C11 171°, 0.00
2: C1-O2-C3-O4 0°; O2-C3-C5-C6 -1°; C6-C7-C8-O9 -126°; C7-C8-O9-C10 75°; C8-O9-C10-C11 5°, 2.27
3: C1-O2-C3-O4 0°; O2-C3-C5-C6 179°; C6-C7-C8-O9 126°; C7-C8-O9-C10 176°; C8-O9-C10-C11 2°, 3.39
4: C1-O2-C3-O4 0°; O2-C3-C5-C6 0°; C6-C7-C8-O9 -124°; C7-C8-O9-C10 -179°; C8-O9-C10-C11 0°, 3.91
5: C1-O2-C3-O4 0°; O2-C3-C5-C6 -177°; C6-C7-C8-O9 4°; C7-C8-O9-C10 -179°; C8-O9-C10-C11 1°, 6.98